Computed reaction energies (gas phase, 298.15 K, ±0.7 kcal/mol):

reaction: type | heat of reaction (kcal/mol)
CC(C)(C)C=C(C#N)C1CC1 + methane, C → hydrogen cyanide, C#N + CC(=CC(C)(C)C)C1CC1: exchange of groups with methane | 12.3
CC(C)(C)C=C(C#N)C1CC1 + chlorine, ClCl → CC(C)(C)C=C(C#N)C1CC1Cl + hydrogen chloride, Cl: chlorination of a saturated carbon | -27.0
CC(C)(C)C=C(C#N)C1CC1 + bromine, BrBr → CC(C)(C)C(Br)C(Br)(C#N)C1CC1: addition of bromine to the C=C bond | -16.4
CC(C)(C)C=C(C#N)C1CC1 + hydrogen, [H][H] → CC(C)C(C#N)=CC(C)(C)C: opening of the three-membered ring with hydrogen | -38.6
CC(C)C(=CC(F)(F)F)C1CC1 + hydrogen chloride, Cl → CC(C)C(Cl)(CC(F)(F)F)C1CC1: addition of hydrogen chloride to the C=C bond | -15.6
CC(C)C(=CC(F)(F)F)C1CC1 + 1,3-butadiene, C=CC=C → CC(C)C1(C2CC2)CC=CCC1C(F)(F)F: Diels-Alder reaction with 1,3-butadiene | -33.3
CC(C)C(=CC(F)(F)F)C1CC1 + hydrogen, [H][H] → CCCC(=CC(F)(F)F)C(C)C: opening of the three-membered ring with hydrogen | -36.2
CC(C)C(=CC(F)(F)F)C1CC1 + hydrogen bromide, Br → CC(C)C(C1CC1)C(Br)C(F)(F)F: addition of hydrogen bromide to the C=C bond | -12.2
CC(C)C(=Cc1ccc(F)cc1)C1CC1 + chlorine, ClCl → CC(CCl)C(=Cc1ccc(F)cc1)C1CC1 + hydrogen chloride, Cl: chlorination of a saturated carbon | -29.2
CC(C)C(=Cc1ccc(F)cc1)C1CC1 + hydrogen, [H][H] → CC(C)C(Cc1ccc(F)cc1)C1CC1: hydrogenation of the C=C bond | -26.5
CC(C)C(=Cc1ccc(F)cc1)C1CC1 + chlorine, ClCl → CC(C)(Cl)C(=Cc1ccc(F)cc1)C1CC1 + hydrogen chloride, Cl: chlorination of a saturated carbon | -30.7
CC(C)C(=Cc1ccc(F)cc1)C1CC1 + hydrogen bromide, Br → CC(C)C(Br)(Cc1ccc(F)cc1)C1CC1: addition of hydrogen bromide to the C=C bond | -16.2
CC=C(Cc1ccccc1)C1CC1 + water, O → CC(O)C(Cc1ccccc1)C1CC1: addition of water to the C=C bond | -9.8
CC=C(Cc1ccccc1)C1CC1 + hydrogen, [H][H] → CC=C(CCC)Cc1ccccc1: opening of the three-membered ring with hydrogen | -36.0
CC=C(Cc1ccccc1)C1CC1 + 1,3-butadiene, C=CC=C → CC1CC=CCC1(Cc1ccccc1)C1CC1: Diels-Alder reaction with 1,3-butadiene | -37.1
CC=C(Cc1ccccc1)C1CC1 + bromine, BrBr → CC(Br)C(Br)(Cc1ccccc1)C1CC1: addition of bromine to the C=C bond | -29.7
CCC(=CBr)C1CC1 + water, O → CCC(O)(CBr)C1CC1: addition of water to the C=C bond | -14.1
CCC(=CBr)C1CC1 + bromine, BrBr → CCC(Br)(C(Br)Br)C1CC1: addition of bromine to the C=C bond | -24.0
CCC(=CBr)C1CC1 + hydrogen chloride, Cl → CCC(=CCl)C1CC1 + hydrogen bromide, Br: exchange of bromine for chlorine | 1.3
CCC(=CBr)C1CC1 + chlorine, ClCl → CCC(=CBr)C1CC1Cl + hydrogen chloride, Cl: chlorination of a saturated carbon | -28.4
CCC(=CC(N)=O)C1CC1 + water, O → CCC(O)(CC(N)=O)C1CC1: addition of water to the C=C bond | -13.9
CCC(=CC(N)=O)C1CC1 + hydrogen chloride, Cl → CCC(C1CC1)C(Cl)C(N)=O: addition of hydrogen chloride to the C=C bond | -13.0
CCC(=CC(N)=O)C1CC1 + chlorine, ClCl → CCC(=CC(N)=O)C1CC1Cl + hydrogen chloride, Cl: chlorination of a saturated carbon | -28.5
CCC(=CC(N)=O)C1CC1 + hydrogen bromide, Br → CCC(Br)(CC(N)=O)C1CC1: addition of hydrogen bromide to the C=C bond | -16.1